Calculated positions (Å), relaxed molecules. Atoms in the order of the SMILES, hydrogens last

## C[Si](C)(C)/N=C/C=C/CC#N

atom x y z
C1 1.361 3.244 0.248
Si2 0.461 1.899 -0.660
C3 -1.275 2.439 -1.083
C4 1.385 1.413 -2.206
N5 0.381 0.512 0.417
C6 -0.186 -0.576 0.090
C7 -0.249 -1.725 0.993
C8 -0.851 -2.861 0.626
C9 -0.976 -4.099 1.466
C10 -0.361 -3.974 2.786
N11 0.128 -3.863 3.828
H12 0.838 3.504 1.169
H13 1.448 4.145 -0.361
H14 2.367 2.919 0.518
H15 -1.262 3.314 -1.736
H16 -1.831 2.701 -0.183
H17 -1.822 1.648 -1.598
H18 0.876 0.607 -2.736
H19 2.393 1.072 -1.965
H20 1.472 2.259 -2.890
H21 -0.670 -0.739 -0.888
H22 0.214 -1.609 1.965
H23 -1.301 -2.930 -0.358
H24 -2.028 -4.355 1.602
H25 -0.516 -4.946 0.953

## CC=C=CC#N

atom x y z
C1 1.426 0.980 0.855
C2 0.813 0.483 -0.422
C3 -0.389 -0.013 -0.513
C4 -1.605 -0.506 -0.597
C5 -1.863 -1.903 -0.424
N6 -2.100 -3.029 -0.291
H7 0.738 0.868 1.688
H8 1.693 2.032 0.759
H9 2.338 0.426 1.075
H10 1.406 0.535 -1.328
H11 -2.456 0.130 -0.803

## CN(/C=C/Cl)CCC#N

atom x y z
C1 -0.900 1.504 -0.074
N2 -0.498 0.248 -0.669
C3 0.695 0.240 -1.370
C4 1.452 1.311 -1.640
Cl5 2.854 1.163 -2.640
C6 -0.776 -0.941 0.105
C7 0.088 -1.056 1.373
C8 -0.226 -2.280 2.106
N9 -0.511 -3.258 2.652
H10 -1.016 2.253 -0.856
H11 -0.172 1.882 0.655
H12 -1.858 1.370 0.421
H13 0.991 -0.730 -1.750
H14 1.248 2.313 -1.306
H15 -0.606 -1.813 -0.525
H16 -1.830 -0.938 0.382
H17 -0.082 -0.203 2.030
H18 1.144 -1.064 1.104

## C=C[C@H](O/C=C/[C@H]1CO1)C(F)(F)F

atom x y z
C1 1.079 -1.885 -1.610
C2 1.269 -1.861 -0.296
C3 1.351 -0.593 0.506
O4 1.140 0.575 -0.246
C5 -0.147 0.976 -0.429
C6 -1.260 0.315 -0.110
C7 -2.591 0.918 -0.345
C8 -3.105 2.016 0.481
O9 -2.610 2.254 -0.840
C10 2.735 -0.430 1.125
F11 3.689 -0.312 0.208
F12 2.787 0.644 1.911
F13 3.018 -1.498 1.880
H14 1.034 -2.823 -2.143
H15 0.967 -0.972 -2.177
H16 1.384 -2.777 0.269
H17 0.656 -0.629 1.351
H18 -0.184 1.950 -0.894
H19 -1.241 -0.685 0.302
H20 -3.324 0.269 -0.815
H21 -4.173 2.152 0.597
H22 -2.475 2.396 1.274

## CC(=O)O/C=C(\C)P(C)C

atom x y z
C1 -0.475 -2.088 3.746
C2 0.468 -1.764 2.630
O3 1.598 -2.147 2.526
O4 -0.147 -0.955 1.719
C5 0.594 -0.573 0.616
C6 0.055 0.205 -0.327
C7 -1.357 0.709 -0.255
P8 1.181 0.594 -1.706
C9 0.970 2.418 -1.817
C10 0.140 0.110 -3.144
H11 -1.329 -2.634 3.351
H12 0.039 -2.686 4.489
H13 -0.849 -1.168 4.191
H14 1.605 -0.947 0.594
H15 -1.871 0.322 0.621
H16 -1.377 1.798 -0.209
H17 -1.921 0.413 -1.141
H18 1.393 2.887 -0.930
H19 -0.072 2.719 -1.921
H20 1.523 2.777 -2.685
H21 -0.836 0.597 -3.146
H22 0.003 -0.970 -3.146
H23 0.666 0.386 -4.058

## O=[N+]([O-])[C@H](O)[C@@H](O)C[C@@H]1CO1

atom x y z
O1 -1.452 -2.977 -1.849
N2 -1.606 -2.466 -0.760
O3 -1.796 -3.051 0.296
C4 -1.531 -0.938 -0.655
O5 -1.628 -0.361 -1.889
C6 -0.223 -0.613 0.057
O7 0.791 -0.942 -0.873
C8 -0.173 0.858 0.446
C9 1.065 1.156 1.241
C10 1.936 2.284 0.919
O11 2.308 0.953 0.537
H12 -2.395 -0.671 -0.054
H13 -0.795 -0.541 -2.343
H14 -0.153 -1.243 0.949
H15 1.580 -0.436 -0.647
H16 -0.197 1.463 -0.460
H17 -1.049 1.110 1.048
H18 1.092 0.768 2.253
H19 2.561 2.716 1.688
H20 1.665 2.933 0.096

## CC(=O)Nc1cccnc1O

atom x y z
C1 3.013 -1.484 0.033
C2 1.504 -1.427 0.061
O3 0.818 -2.420 0.198
N4 0.989 -0.163 -0.056
C5 -0.358 0.209 -0.019
C6 -1.441 -0.646 0.113
C7 -2.725 -0.095 0.124
C8 -2.880 1.270 0.005
N9 -1.837 2.108 -0.124
C10 -0.637 1.582 -0.134
O11 0.427 2.413 -0.264
H12 3.313 -2.419 -0.428
H13 3.455 -0.649 -0.508
H14 3.383 -1.472 1.057
H15 1.636 0.599 -0.165
H16 -1.274 -1.705 0.202
H17 -3.589 -0.734 0.224
H18 -3.859 1.729 0.010
H19 0.063 3.303 -0.330

## CC#CC(=C=O)Cc1ccco1

atom x y z
C1 1.261 -1.356 3.176
C2 0.245 -0.760 2.315
C3 -0.592 -0.256 1.604
C4 -1.547 0.294 0.706
C5 -2.370 1.237 1.135
O6 -3.107 2.059 1.494
C7 -1.605 -0.144 -0.747
C8 -0.370 0.203 -1.496
C9 0.651 -0.536 -1.994
C10 1.572 0.391 -2.583
C11 1.034 1.619 -2.393
O12 -0.152 1.527 -1.731
H13 2.021 -1.851 2.574
H14 0.825 -2.094 3.848
H15 1.752 -0.593 3.777
H16 -1.734 -1.226 -0.784
H17 -2.472 0.308 -1.230
H18 0.738 -1.607 -1.941
H19 2.501 0.173 -3.077
H20 1.348 2.612 -2.654